Deprotonation enthalpies of C=Cc1ccoc1NN, calculated (isolated molecules, 298.15 K, ±0.5 kcal/mol):

{"ion_formed": "C=Cc1ccoc1[N-]N", "atom": "N", "deprotonation_enthalpy_kcal_per_mol": 353.2}
{"ion_formed": "C=Cc1ccoc1N[NH-]", "atom": "N", "deprotonation_enthalpy_kcal_per_mol": 375.4}